# Calculated heats of reaction (gas phase, 298.15 K, from a machine-learned potential, ±0.6 kcal/mol)

{"reaction": "N#CCCCC1CC1 + C ⇌ CC1CC1 + CCCC#N", "heat_of_reaction_kcal_per_mol": 3.4, "delta_g_kcal_per_mol": 1.1}
{"reaction": "N#CCCCCC(F)(F)F + C ⇌ CC(F)(F)F + CCCCC#N", "heat_of_reaction_kcal_per_mol": 1.2, "delta_g_kcal_per_mol": -0.5}
{"reaction": "N#CCCCCC1CC1 + ClCl ⇌ N#CCCCCC1CC1Cl + Cl", "heat_of_reaction_kcal_per_mol": -28.6, "delta_g_kcal_per_mol": -27.7}
{"reaction": "N#CCCCCCCO ⇌ N#CCCCCCC=O + [H][H]", "heat_of_reaction_kcal_per_mol": 16.9, "delta_g_kcal_per_mol": 6.6}
{"reaction": "N#CCCCCCN + C ⇌ CCCC#N + CCCN", "heat_of_reaction_kcal_per_mol": 2.6, "delta_g_kcal_per_mol": 0.3}
{"reaction": "N#CCCCCS + C ⇌ CCCCC#N + CS", "heat_of_reaction_kcal_per_mol": 3.5, "delta_g_kcal_per_mol": 1.1}